## Calculated electron affinities of radicals (gas phase, 298.15 K, ±0.4 kcal/mol)

radical           anion              electron affinity (kcal/mol)
C[N]CC1CC1        C[N-]CC1CC1        17.8
CC(C)CC#C[CH]C#N  CC(C)CC#C[CH-]C#N  44.0